A relaxed molecule, computed positions (Å). Atoms in the order of the SMILES, hydrogens last

Positions:
C1 -4.831 -0.047 2.324
C2 -3.775 -0.432 1.331
O3 -3.975 -1.009 0.291
O4 -2.559 -0.037 1.747
C5 -1.451 -0.356 0.855
C6 -0.224 -0.342 1.706
C7 0.895 0.294 1.351
C8 1.048 1.024 0.060
Si9 2.160 0.021 -1.119
C10 2.363 0.985 -2.706
C11 3.823 -0.219 -0.303
C12 1.349 -1.625 -1.448
C13 -0.269 1.279 -0.594
C14 -1.393 0.644 -0.255
H15 -5.781 -0.470 2.021
H16 -4.905 1.039 2.364
H17 -4.555 -0.396 3.316
H18 -1.654 -1.354 0.462
H19 -0.281 -0.879 2.643
H20 1.754 0.259 2.010
H21 1.576 1.970 0.224
H22 2.768 1.980 -2.517
H23 1.411 1.100 -3.227
H24 3.049 0.471 -3.381
H25 4.274 0.736 -0.030
H26 3.737 -0.822 0.601
H27 4.512 -0.731 -0.977
H28 1.961 -2.233 -2.116
H29 1.205 -2.181 -0.521
H30 0.372 -1.491 -1.916
H31 -0.289 1.991 -1.411
H32 -2.317 0.830 -0.786

Bonds of each atom but hydrogen, with their lengths:
C1: C2 1.500, H15 1.083, H16 1.089, H17 1.087
C2: C1 1.500, O3 1.206, O4 1.345
O3: C2 1.206
O4: C2 1.345, C5 1.458
C5: O4 1.458, C6 1.493, C14 1.495, H18 1.092
C6: C5 1.493, C7 1.335, H19 1.081
C7: C6 1.335, C8 1.491, H20 1.083
C8: C7 1.491, Si9 1.906, C13 1.492, H21 1.096
Si9: C8 1.906, C10 1.868, C11 1.868, C12 1.864
C10: Si9 1.868, H22 1.091, H23 1.091, H24 1.091
C11: Si9 1.868, H25 1.091, H26 1.090, H27 1.091
C12: Si9 1.864, H28 1.091, H29 1.091, H30 1.092
C13: C8 1.492, C14 1.335, H31 1.084
C14: C5 1.495, C13 1.335, H32 1.082

Double bonds: C2=O3, C6=C7, C13=C14

SMILES: CC(=O)O[C@@H]1C=C[C@@H]([Si](C)(C)C)C=C1